Calculated enthalpies of isomers (isolated molecules, 298.15 K):

C11H14O (±0.9 kJ/mol):

| isomer | enthalpy above the lowest of these (kJ/mol) |
| --- | --- |
| CC#C[C@@H]1C=CCC[C@H]1C(C)=O | 0 |
| CC#C[C@@H]1C=CCC[C@@H]1C(C)=O | 1 |

C13H15BN2O3 (±3 kJ/mol):

| isomer | enthalpy above the lowest of these (kJ/mol) |
| --- | --- |
| COc1cccc(CN(B(O)O)c2ccccn2)c1 | 0 |
| N#CN1C[C@@H](/C=C/c2ccccc2)C[C@@]1(O)B(O)O | 166 |

C9H19N3O3 (±1 kJ/mol):

| isomer | enthalpy above the lowest of these (kJ/mol) |
| --- | --- |
| CC(=O)N[C@@H]1CCO[C@H](NNCCO)C1 | 0 |
| CC(=O)N[C@@H]1CCO[C@@H](NNCCO)C1 | 5 |

C11H15FN2O5S (±1.3 kJ/mol):

| isomer | enthalpy above the lowest of these (kJ/mol) |
| --- | --- |
| O=C(O)[C@@H](CF)Oc1n[nH]c2c1[C@H](OCCO)SCC2 | 0 |
| O=C(O)[C@@H](CF)Oc1n[nH]c2c1[C@@H](OCCO)SCC2 | 6 |